Geometry and vibrations, computed (isolated molecules, Å, at the energy minimum)

**CC(C)C[C@@H](F)CO, C6H13FO**

Vibrational wavenumbers, cm⁻¹: 40, 83, 127, 141, 227, 247, 266, 311, 344, 388, 416, 436, 475, 586, 829, 844, 880, 933, 974, 976, 1014, 1075, 1101, 1120, 1174, 1182, 1206, 1234, 1273, 1289, 1351, 1374, 1384, 1402, 1410, 1415, 1426, 1447, 1474, 1495, 1502, 1503, 1512, 1520, 3016, 3020, 3026, 3028, 3048, 3065, 3084, 3098, 3105, 3110, 3113, 3118, 3832
Zero-point energy: 5.087 eV
Entropy at 298.15 K (vibrations below 60 cm^-1 counted as 60): 404.1 J/(mol K)
Rotational constants (GHz): 4.255, 0.923, 0.891

21
CC(C)C[C@@H](F)CO C6H13FO
C -0.0921 1.4062 1.5506
C -0.2806 1.2699 0.0447
C 0.3399 2.4591 -0.6776
C 0.3237 -0.0263 -0.4931
C -0.2799 -1.2891 0.0720
F -1.6626 -1.2879 -0.1793
C 0.2728 -2.5444 -0.5562
O -0.3049 -3.7083 -0.0050
H -0.6040 0.6189 2.1021
H -0.4849 2.3607 1.9000
H 0.9685 1.3681 1.8090
H -1.3511 1.2530 -0.1707
H 1.4143 2.5033 -0.4872
H -0.0980 3.3964 -0.3359
H 0.1928 2.3892 -1.7553
H 0.2188 -0.0513 -1.5810
H 1.3965 -0.0401 -0.2736
H -0.1729 -1.3461 1.1556
H 1.3433 -2.6032 -0.3660
H 0.1160 -2.4980 -1.6385
H -1.2556 -3.6301 -0.1144

**C[C@@H](CO)C(F)(F)F, C4H7F3O**

Vibrational wavenumbers, cm⁻¹: 58, 143, 199, 218, 251, 272, 352, 361, 439, 495, 545, 596, 641, 795, 919, 944, 1049, 1092, 1110, 1156, 1171, 1190, 1254, 1297, 1318, 1400, 1418, 1424, 1445, 1508, 1514, 1522, 3026, 3055, 3082, 3111, 3134, 3144, 3858
Zero-point energy: 3.131 eV
Entropy at 298.15 K (vibrations below 60 cm^-1 counted as 60): 374.8 J/(mol K)
Rotational constants (GHz): 2.626, 1.785, 1.357

15
C[C@@H](CO)C(F)(F)F C4H7F3O
C -0.8976 1.2946 0.4576
C -0.1246 -0.0178 0.4006
C -0.6471 -0.9051 -0.7284
O -0.2847 -2.2644 -0.6114
C 1.3506 0.2605 0.2406
F 2.0704 -0.8741 0.1402
F 1.8485 0.9395 1.2785
F 1.6133 0.9748 -0.8617
H -0.4963 1.9589 1.2190
H -1.9398 1.0930 0.6944
H -0.8577 1.8088 -0.5015
H -0.2293 -0.5617 1.3403
H -0.3402 -0.4895 -1.6930
H -1.7343 -0.8854 -0.6940
H 0.6688 -2.3321 -0.6812

**C[C@@H](CO)CC1CCC1, C8H16O**

Vibrational wavenumbers, cm⁻¹: 46, 69, 110, 127, 169, 229, 241, 261, 320, 340, 404, 440, 531, 633, 773, 790, 844, 878, 910, 933, 938, 960, 964, 987, 1024, 1064, 1082, 1126, 1137, 1179, 1194, 1200, 1233, 1241, 1258, 1265, 1271, 1274, 1293, 1303, 1317, 1362, 1388, 1406, 1418, 1456, 1482, 1486, 1491, 1502, 1514, 1518, 1525, 2988, 2998, 3020, 3030, 3032, 3045, 3046, 3051, 3062, 3067, 3106, 3110, 3112, 3130, 3134, 3863
Zero-point energy: 6.242 eV
Entropy at 298.15 K (vibrations below 60 cm^-1 counted as 60): 419.9 J/(mol K)
Rotational constants (GHz): 3.958, 0.688, 0.678

25
C[C@@H](CO)CC1CCC1 C8H16O
C 1.8144 0.9689 -0.8866
C 1.2750 0.2635 0.3508
C 2.0301 0.7043 1.5898
O 3.4018 0.3607 1.4393
C -0.2178 0.5128 0.5583
C -1.0946 -0.0376 -0.5454
C -1.1377 -1.5690 -0.7597
C -2.6494 -1.4407 -1.0493
C -2.6236 -0.0791 -0.3212
H 2.8904 0.8318 -0.9654
H 1.3543 0.5880 -1.7971
H 1.6103 2.0408 -0.8287
H 1.4366 -0.8138 0.2423
H 1.6077 0.2114 2.4708
H 1.9167 1.7873 1.7175
H 3.8734 0.6520 2.2201
H -0.3921 1.5897 0.6620
H -0.5304 0.0520 1.5017
H -0.8824 0.4586 -1.4942
H -0.9614 -2.0889 0.1836
H -0.4998 -2.0022 -1.5274
H -2.8391 -1.3147 -2.1140
H -3.3086 -2.2134 -0.6610
H -2.8495 -0.1952 0.7397
H -3.2241 0.7328 -0.7261

**C[C@@H](CO)CC=O, C5H10O2**

Vibrational wavenumbers, cm⁻¹: 99, 134, 136, 195, 238, 256, 324, 402, 444, 500, 681, 717, 845, 911, 957, 976, 1012, 1091, 1121, 1141, 1187, 1217, 1288, 1310, 1347, 1395, 1410, 1415, 1422, 1440, 1454, 1508, 1508, 1522, 1775, 2940, 3007, 3015, 3032, 3037, 3056, 3068, 3106, 3116, 3801
Zero-point energy: 4.002 eV
Entropy at 298.15 K (vibrations below 60 cm^-1 counted as 60): 367.6 J/(mol K)
Rotational constants (GHz): 3.389, 2.183, 1.534

17
C[C@@H](CO)CC=O C5H10O2
C -0.9557 1.2450 -1.0901
C -0.0412 0.4963 -0.1289
C -0.7151 0.3949 1.2340
O -0.0402 -0.4488 2.1461
C 0.3183 -0.8809 -0.6714
C 1.6058 -1.4570 -0.1552
O 2.3618 -0.8991 0.6059
H -0.4637 1.4164 -2.0466
H -1.2434 2.2137 -0.6822
H -1.8682 0.6763 -1.2770
H 0.8874 1.0610 -0.0106
H -0.8392 1.4005 1.6487
H -1.7113 -0.0352 1.1111
H 0.9003 -0.2571 2.0867
H -0.4725 -1.6097 -0.4663
H 0.4192 -0.8565 -1.7623
H 1.8579 -2.4597 -0.5418

**C[C@@H](CO)CCC(=O)O, C6H12O3**

Vibrational wavenumbers, cm⁻¹: 41, 57, 164, 177, 205, 240, 256, 289, 360, 431, 493, 511, 537, 568, 627, 670, 785, 818, 899, 932, 962, 970, 1037, 1097, 1104, 1127, 1176, 1193, 1216, 1236, 1288, 1321, 1342, 1379, 1393, 1412, 1421, 1436, 1445, 1466, 1493, 1505, 1511, 1518, 1800, 2982, 3031, 3038, 3048, 3057, 3079, 3094, 3101, 3110, 3112, 3766, 3774
Zero-point energy: 4.965 eV
Entropy at 298.15 K (vibrations below 60 cm^-1 counted as 60): 407.4 J/(mol K)
Rotational constants (GHz): 2.164, 1.189, 0.934

21
C[C@@H](CO)CCC(=O)O C6H12O3
C -1.5362 0.2029 -1.5503
C -1.2765 0.2280 -0.0484
C -1.0608 -1.1916 0.4625
O -0.9687 -1.2739 1.8675
C -0.1464 1.1900 0.3316
C 1.2259 0.8665 -0.2497
C 2.0081 -0.1544 0.5258
O 1.7747 -0.5357 1.6476
O 3.0733 -0.5962 -0.1646
H -1.6850 1.2097 -1.9407
H -2.4285 -0.3800 -1.7771
H -0.7075 -0.2488 -2.0981
H -2.1753 0.6003 0.4499
H -0.1773 -1.6343 -0.0159
H -1.9148 -1.8030 0.1698
H -0.0794 -0.9949 2.1101
H -0.0653 1.2436 1.4176
H -0.4285 2.1872 -0.0098
H 1.8535 1.7610 -0.2532
H 1.1782 0.5400 -1.2878
H 3.5364 -1.2165 0.4130